Calculated geometry (gas phase, Å, at the energy minimum)

12
C4H6ClN
Cl -2.778 -0.469 0.703
C 1.034 0.480 -0.508
H -0.763 -1.554 0.227
N -1.093 1.347 -1.023
H -2.090 1.245 -0.835
H -0.609 -0.423 1.575
H 1.409 1.242 -1.178
C 1.870 -0.363 0.105
C -0.430 0.484 -0.362
C -1.012 -0.554 0.574
H 2.935 -0.298 -0.057
H 1.526 -1.136 0.778
SMILES: C=CC(=N)CCl